Distorted molecules: calculated positions (Å) and forces (eV/Å, ±0.009); atoms in the order of the SMILES, hydrogens last

# N#C[C@H]1C=C[C@H](c2ccncc2)C=C1

Energy above the relaxed shape: 0.417 eV

atom,x (Å),y (Å),z (Å),Fx (eV/Å),Fy (eV/Å),Fz (eV/Å)
N1,4.824,-1.877,0.125,1.156,-0.498,0.468
C2,3.808,-1.496,-0.240,-1.996,0.952,-0.900
C3,2.492,-0.943,-0.751,2.024,0.846,-0.488
C4,1.407,-1.848,-0.406,-2.026,-0.855,1.080
C5,0.332,-1.474,0.331,1.006,-1.577,-0.877
C6,0.143,-0.120,0.873,0.173,0.795,-0.440
C7,-1.163,0.431,0.416,-2.372,0.916,-1.671
C8,-2.234,0.776,1.289,2.670,-1.062,1.244
C9,-3.382,1.281,0.790,-2.448,0.950,-0.589
N10,-3.668,1.493,-0.528,-0.077,-0.172,1.806
C11,-2.709,1.148,-1.338,1.093,-0.234,-1.805
C12,-1.456,0.633,-0.972,-0.285,-0.016,2.375
C13,1.250,0.832,0.455,-0.722,0.355,1.447
C14,2.316,0.479,-0.222,0.322,-1.424,-0.822
H15,2.609,-0.913,-1.864,-0.013,0.052,0.706
H16,1.503,-2.888,-0.720,-0.081,0.317,0.001
H17,-0.433,-2.228,0.557,0.312,0.402,-0.093
H18,0.071,-0.196,1.948,0.258,0.138,0.533
H19,-2.067,0.621,2.394,-0.457,0.288,-1.290
H20,-4.219,1.555,1.437,0.444,-0.128,0.028
H21,-2.931,1.295,-2.403,0.226,-0.098,0.372
H22,-0.721,0.395,-1.693,0.529,-0.176,-0.751
H23,1.179,1.846,0.855,-0.084,-0.241,-0.248
H24,3.106,1.155,-0.454,0.348,0.470,-0.084

Bond to hydrogen, length, relaxed length, force on H away from its neighbour:
C3–H15 1.120 1.094 -0.702
C4–H16 1.091 1.082 -0.310
C5–H17 1.098 1.084 -0.513
C6–H18 1.080 1.097 0.504
C8–H19 1.128 1.082 -1.371
C9–H20 1.093 1.082 -0.356
C11–H21 1.098 1.083 -0.420
C12–H22 1.057 1.082 0.920
C13–H23 1.092 1.083 -0.309
C14–H24 1.065 1.081 0.575

# CP(C)[C@@H](Cl)CCCN

Energy above the relaxed shape: 1.547 eV

atom,x (Å),y (Å),z (Å),Fx (eV/Å),Fy (eV/Å),Fz (eV/Å)
C1,1.678,-1.032,-2.326,3.506,1.222,1.752
P2,1.053,0.587,-1.724,-0.535,-0.585,0.114
C3,-0.182,0.870,-3.004,-3.083,-0.181,-2.472
C4,-0.097,0.047,-0.354,0.401,-1.098,-0.188
Cl5,-1.196,-1.376,-0.860,0.536,0.553,0.374
C6,0.705,-0.302,0.922,-1.226,-2.224,-1.392
C7,-0.141,-0.795,2.077,-3.484,0.745,-1.291
C8,-1.285,0.199,2.478,0.312,-0.525,-3.405
N9,-0.812,1.538,2.518,3.499,1.573,4.214
H10,2.439,-1.396,-1.501,-1.514,0.376,-1.663
H11,0.967,-1.751,-2.561,-1.306,-1.191,-0.231
H12,2.298,-0.786,-3.208,-0.258,-0.247,0.318
H13,-0.881,1.738,-2.797,0.892,-0.824,0.169
H14,-0.945,-0.019,-3.285,1.877,1.613,1.044
H15,0.233,1.136,-4.013,0.176,-0.218,1.010
H16,-0.807,0.834,-0.189,-0.206,0.444,0.241
H17,1.212,0.597,1.169,0.804,0.545,0.372
H18,1.362,-1.184,0.685,-0.010,1.198,0.027
H19,-0.615,-1.800,1.973,0.482,0.745,-0.516
H20,0.457,-0.880,2.886,2.159,-0.270,2.791
H21,-2.031,0.286,1.670,0.096,-0.796,-0.027
H22,-1.823,-0.137,3.293,-0.820,-0.785,2.080
H23,-0.072,1.586,3.451,-2.524,0.166,-3.270
H24,-1.559,2.182,2.787,0.225,-0.240,-0.051

Bond to hydrogen, length, relaxed length, force on H away from its neighbour:
C1–H10 1.180 1.089 -2.255
C1–H11 1.038 1.090 1.772
C1–H12 1.106 1.090 -0.453
C3–H13 1.134 1.089 -1.150
C3–H14 1.205 1.089 -2.622
C3–H15 1.123 1.090 -0.894
C4–H16 1.073 1.090 0.499
C6–H17 1.061 1.091 0.932
C6–H18 1.125 1.093 -0.951
C7–H19 1.116 1.091 -0.828
C7–H20 1.010 1.093 3.538
C8–H21 1.103 1.091 -0.108
C8–H22 1.033 1.095 2.324
N9–H23 1.192 1.012 -4.120
N9–H24 1.022 1.011 -0.329